Geometry and vibrations, calculated (gas phase, Å, at the energy minimum)

**CN[C@H]1C[C@@H](S)Cc2c(F)n[nH]c2[C@@H]1S, C9H14FN3S2**

Vibrational wavenumbers, cm⁻¹: 32, 64, 87, 104, 126, 172, 182, 212, 225, 238, 262, 265, 294, 301, 322, 358, 374, 410, 440, 454, 499, 558, 579, 636, 688, 706, 722, 760, 812, 826, 858, 873, 886, 917, 933, 1005, 1013, 1055, 1073, 1104, 1141, 1150, 1178, 1187, 1194, 1214, 1224, 1237, 1262, 1286, 1289, 1305, 1328, 1358, 1374, 1391, 1403, 1444, 1465, 1478, 1495, 1499, 1516, 1530, 1532, 1550, 1625, 2680, 2703, 2911, 2974, 3032, 3037, 3040, 3059, 3086, 3089, 3097, 3131, 3528, 3662
Zero-point energy: 144.5 kcal/mol
Entropy at 298.15 K (vibrations below 60 cm^-1 counted as 60): 512.4 J/(mol K)
Rotational constants (GHz): 0.485, 0.446, 0.240

29
CN[C@H]1C[C@@H](S)Cc2c(F)n[nH]c2[C@@H]1S C9H14FN3S2
C -0.138 0.100 1.125
S -3.068 -1.261 -1.397
H 3.470 1.059 -0.556
C -1.406 0.022 0.264
C -1.144 -0.454 3.276
H 0.321 -0.903 1.177
H -2.136 -0.717 2.913
H -1.726 1.036 0.011
N 2.729 0.728 -1.147
H -1.261 -0.063 4.284
H -0.766 -0.721 -3.072
H 2.665 0.041 1.791
C 1.421 0.644 -0.809
H 0.280 0.929 2.919
H -2.816 -1.889 -2.551
H -2.184 -0.389 0.908
N 2.994 0.345 -2.410
F 1.666 -0.433 -4.098
H -0.802 -1.757 -0.789
C 1.807 0.013 -2.859
N -0.538 0.575 2.442
H -1.241 0.807 -2.363
C 0.762 0.170 -1.933
H -0.548 -1.374 3.324
S 2.308 1.330 1.698
H 0.457 2.049 0.478
C -0.684 -0.113 -2.171
C 0.916 1.058 0.544
C -1.339 -0.832 -1.001

**CN[C@H]1C[C@H](SC[C@@H]2CCCOC2)SCN1/C=C\P(C)C, C15H29N2OPS2**

Vibrational wavenumbers, cm⁻¹: 15, 28, 35, 45, 50, 71, 78, 81, 119, 139, 145, 175, 182, 186, 205, 214, 225, 233, 237, 248, 275, 280, 292, 314, 344, 353, 373, 401, 422, 434, 445, 472, 476, 519, 548, 580, 598, 664, 672, 689, 702, 719, 722, 729, 742, 761, 762, 805, 828, 832, 850, 870, 889, 898, 912, 938, 940, 968, 976, 983, 994, 996, 1011, 1026, 1052, 1068, 1093, 1109, 1132, 1145, 1156, 1156, 1159, 1187, 1196, 1202, 1217, 1219, 1246, 1248, 1280, 1282, 1299, 1307, 1310, 1311, 1325, 1331, 1333, 1342, 1343, 1349, 1380, 1386, 1399, 1406, 1415, 1423, 1444, 1461, 1464, 1465, 1467, 1474, 1478, 1482, 1483, 1488, 1494, 1498, 1501, 1508, 1513, 1531, 1649, 2956, 2976, 3007, 3012, 3021, 3022, 3022, 3026, 3032, 3038, 3041, 3067, 3071, 3076, 3080, 3086, 3089, 3095, 3098, 3108, 3109, 3109, 3117, 3127, 3129, 3132, 3154, 3157, 3549
Zero-point energy: 272.2 kcal/mol
Entropy at 298.15 K (vibrations below 60 cm^-1 counted as 60): 682.5 J/(mol K)
Rotational constants (GHz): 0.453, 0.109, 0.098

50
CN[C@H]1C[C@H](SC[C@@H]2CCCOC2)SCN1/C=C\P(C)C C15H29N2OPS2
C -3.409 -2.603 1.362
H 7.147 1.083 1.182
C 2.593 1.733 -0.726
S -1.228 -0.227 2.030
C -0.079 0.167 -0.517
H 4.354 -1.622 0.041
H 6.270 2.562 0.778
H -5.765 -2.487 -1.649
H -1.068 0.041 -0.958
C 0.022 -0.648 0.772
C 5.241 -0.991 0.073
H 0.655 -0.233 -1.225
H -4.073 -2.945 -1.835
H -2.525 -2.823 1.956
C -2.760 -0.182 1.062
C 0.068 3.812 -1.438
H -2.712 0.634 0.338
H 5.641 -0.880 -0.936
H 0.901 1.726 2.133
C 1.711 1.340 1.517
H -0.252 4.266 -2.373
O -3.772 -3.804 0.711
H 2.669 1.614 1.947
H 1.103 4.101 -1.236
H -4.214 -2.292 2.046
C -3.140 -1.482 0.367
N -0.143 2.374 -1.514
H -4.180 -0.534 -1.278
N 1.566 1.862 0.189
C -4.378 -1.278 -0.504
H 6.717 1.421 -0.507
H -0.067 -1.709 0.537
H -5.196 -4.629 -0.447
C 3.873 1.323 -0.600
H -2.317 -1.807 -0.277
P 4.790 0.634 0.803
C -4.970 -3.651 -0.029
H 0.307 1.975 -2.326
H 4.447 1.407 -1.521
H -0.554 4.214 -0.638
H -3.526 0.089 1.793
H -5.185 -0.880 0.122
H 2.293 2.068 -1.712
H -5.785 -3.369 0.651
H 5.989 -1.474 0.702
C 0.187 1.654 -0.322
H -0.459 2.031 0.476
S 1.645 -0.489 1.569
C 6.385 1.508 0.529
C -4.820 -2.602 -1.116

**CN[C@H]1C[C@@H](SC[C@H]2CCCOC2)SCN1/C=C/P(C)C, C15H29N2OPS2**

Vibrational wavenumbers, cm⁻¹: 5, 12, 27, 32, 40, 52, 72, 86, 104, 115, 134, 148, 174, 198, 205, 212, 222, 235, 244, 248, 255, 272, 300, 308, 316, 342, 360, 365, 389, 422, 436, 447, 461, 493, 514, 569, 599, 618, 660, 683, 702, 725, 728, 772, 777, 813, 817, 820, 830, 845, 861, 878, 889, 891, 917, 934, 947, 957, 964, 983, 993, 1003, 1021, 1046, 1061, 1073, 1081, 1101, 1135, 1146, 1154, 1174, 1176, 1185, 1198, 1215, 1224, 1234, 1241, 1246, 1279, 1285, 1302, 1310, 1312, 1322, 1325, 1330, 1335, 1343, 1350, 1352, 1382, 1390, 1392, 1396, 1408, 1423, 1427, 1461, 1466, 1469, 1477, 1478, 1480, 1483, 1485, 1490, 1496, 1499, 1505, 1509, 1512, 1524, 1657, 2926, 2967, 2971, 2979, 3016, 3022, 3025, 3032, 3034, 3037, 3056, 3061, 3076, 3077, 3086, 3088, 3090, 3092, 3109, 3111, 3112, 3115, 3122, 3125, 3134, 3136, 3141, 3178, 3527
Zero-point energy: 271.9 kcal/mol
Entropy at 298.15 K (vibrations below 60 cm^-1 counted as 60): 693.3 J/(mol K)
Rotational constants (GHz): 0.525, 0.086, 0.080

50
CN[C@H]1C[C@@H](SC[C@H]2CCCOC2)SCN1/C=C/P(C)C C15H29N2OPS2
C -0.607 -2.228 -1.761
C 0.681 2.629 3.412
H -0.387 -3.055 -1.085
C -1.650 0.810 1.186
C 0.227 -3.492 -3.786
C -0.948 -2.760 -3.149
C 0.398 -0.919 0.978
H -2.349 -1.209 -3.695
N 0.243 -0.826 3.426
C 1.464 -1.505 3.838
H 1.068 -2.797 -3.924
H -0.226 5.100 2.090
H -0.096 6.322 3.367
H -1.998 -1.526 -6.197
C -1.737 -2.298 -5.472
H -2.141 -0.149 1.335
C -0.518 -3.062 -5.959
C 2.454 4.770 3.183
H -0.696 -0.904 -4.201
H -1.082 2.990 2.310
H 1.382 0.499 2.226
H 0.565 -4.314 -3.156
S -1.038 0.907 -0.541
H -2.396 1.596 1.287
H 1.703 -2.304 3.139
P 0.936 4.279 4.102
H -1.456 -1.664 -1.368
H -1.744 -3.499 -3.013
C -0.292 5.269 3.166
H 2.333 -0.836 3.897
H 1.388 1.883 3.759
H -0.485 -1.559 0.994
H -0.061 -0.199 4.160
H -1.302 5.048 3.509
S 0.806 -1.089 -1.786
H 1.271 -1.571 1.012
N -0.619 0.986 2.160
C 0.414 -0.027 2.218
O -0.127 -4.061 -5.032
C -1.455 -1.684 -4.104
H 3.281 4.127 3.482
C -0.344 2.261 2.621
H -2.580 -2.989 -5.405
H 2.716 5.796 3.440
H -0.719 -3.581 -6.894
H 1.318 0.573 -0.262
H 1.309 -1.958 4.814
H 2.313 4.688 2.104
H 0.317 -2.367 -6.119
C 0.465 -0.106 -0.308

**CN[C@H]1C[C@H]([N+](=O)[O-])[C@H]1Oc1nnco1, C7H10N4O4**

Vibrational wavenumbers, cm⁻¹: 26, 31, 51, 80, 103, 116, 148, 171, 223, 250, 296, 318, 346, 380, 459, 484, 613, 647, 672, 717, 739, 768, 786, 824, 836, 845, 880, 944, 958, 987, 1006, 1024, 1045, 1065, 1089, 1117, 1133, 1147, 1153, 1193, 1212, 1240, 1253, 1259, 1273, 1291, 1333, 1392, 1404, 1409, 1440, 1464, 1479, 1490, 1506, 1527, 1568, 1612, 1652, 2992, 3045, 3090, 3098, 3114, 3135, 3170, 3186, 3304, 3516
Zero-point energy: 120.3 kcal/mol
Entropy at 298.15 K (vibrations below 60 cm^-1 counted as 60): 492.0 J/(mol K)
Rotational constants (GHz): 0.882, 0.407, 0.313

25
CN[C@H]1C[C@H]([N+](=O)[O-])[C@H]1Oc1nnco1 C7H10N4O4
C -1.215 0.176 -1.875
O 3.796 1.695 -0.508
C -0.252 -2.138 2.017
H -1.193 -1.849 2.501
H -0.712 -1.651 0.108
H -0.030 1.813 -0.257
O 2.131 2.996 -0.014
C 1.313 0.531 1.560
N 0.003 -1.406 0.782
H 2.305 -0.162 -0.291
H -3.403 -0.434 -3.993
O 0.066 0.220 -1.577
C 1.794 0.705 0.106
H 1.881 -0.162 2.172
C 0.337 0.789 -0.296
H 1.212 1.495 2.053
C -2.873 -0.167 -3.098
N 2.641 1.896 -0.171
N -3.351 0.199 -1.966
O -1.510 -0.209 -3.128
H -0.279 -3.204 1.804
C -0.037 0.025 0.991
H -0.943 0.374 1.490
H 0.558 -1.960 2.722
N -2.238 0.430 -1.132